Calculated bond lengths and angles (isolated molecules, atoms numbered as in the SMILES, hydrogens last)

**c1ccc(C[C@@H]2C[C@H]2Oc2ccccc2)cc1**

bond	length (Å)
C1:C2	1.392
C2:C3	1.389
C3:C4	1.396
C4-C5	1.505
C5-C6	1.512
C6-C7	1.510
C7-C8	1.491
C8-O9	1.398
O9-C10	1.368
C10:C11	1.395
C11:C12	1.386
C12:C13	1.394
C13:C14	1.387
C14:C15	1.395
C4:C16	1.393
C16:C17	1.393
C17:C1	1.389
C8-C6	1.497
C15:C10	1.390

angle	value (degrees)
C2-C1-C17	119.6
C1-C2-C3	120.1
C2-C3-C4	120.8
C3-C4-C5	120.4
C3-C4-C16	118.6
C5-C4-C16	120.9
C4-C5-C6	112.3
C5-C6-C7	119.4
C5-C6-C8	120.1
C7-C6-C8	59.4
C6-C7-C8	59.9
C7-C8-O9	114.0
C7-C8-C6	60.7
O9-C8-C6	118.8

**CN([C@H]1[C@@H](OCF)CSC[C@@H]1S(C)(=O)=O)C1(F)CCC1**

bond	length (Å)
C1-N2	1.463
N2-C3	1.461
C3-C4	1.539
C4-O5	1.430
O5-C6	1.370
C6-F7	1.385
C4-C8	1.525
C8-S9	1.800
S9-C10	1.799
C10-C11	1.534
C11-S12	1.808
S12-C13	1.766
S12=O14	1.437
S12=O15	1.437
N2-C16	1.419
C16-F17	1.416
C16-C18	1.537
C18-C19	1.544
C19-C20	1.543
C11-C3	1.535
C20-C16	1.539

angle	value (degrees)
C1-N2-C3	116.1
C1-N2-C16	113.8
C3-N2-C16	114.8
N2-C3-C4	115.5
N2-C3-C11	112.7
C4-C3-C11	110.4
C3-C4-O5	108.4
C3-C4-C8	111.1
O5-C4-C8	110.6
C4-O5-C6	114.6
O5-C6-F7	110.6
C4-C8-S9	112.3
C8-S9-C10	97.6
S9-C10-C11	113.3